Distorted molecules, calculated forces (eV/Å, ±0.009) and positions (Å). Atoms in the order of the SMILES, hydrogens last

**C[Si](C)(C)[C@@H]1NC(=O)[C@@H]1[C@@H]1CO1**

Energy above the relaxed shape: 9.502 eV

atom Fx Fy Fz x y z
C1 7.218 -0.417 0.881 0.193 0.342 2.051
Si2 1.159 2.575 2.132 1.078 -0.629 0.636
C3 -5.877 2.325 2.643 3.084 -0.694 0.895
C4 0.353 -0.767 -1.655 0.376 -2.198 0.442
C5 4.290 0.114 -1.980 0.731 0.410 -0.851
N6 1.664 -5.211 -0.160 0.611 1.938 -0.512
C7 -6.945 21.073 1.110 -0.532 1.824 -1.013
O8 2.967 -6.721 0.513 -1.354 3.098 -1.128
C9 -5.092 -12.580 -7.977 -0.573 0.675 -1.512
C10 13.031 -7.432 -3.708 -1.975 -0.106 -1.147
C11 -8.321 8.339 3.429 -3.142 0.310 -0.919
O12 -0.843 0.379 -0.100 -2.273 -0.168 0.207
H13 -2.178 -1.334 -0.363 0.953 1.240 2.246
H14 0.662 -0.432 0.077 0.251 -0.209 2.993
H15 -4.483 1.677 -1.062 -0.776 0.508 2.057
H16 1.062 1.625 0.040 3.388 0.294 0.958
H17 2.458 -2.992 -5.151 3.373 -1.220 0.149
H18 0.516 -0.894 2.160 3.223 -1.249 1.750
H19 2.704 -2.236 3.821 0.688 -2.880 1.097
H20 -4.140 0.584 0.018 -0.561 -2.472 0.692
H21 0.393 -0.388 -2.560 0.635 -2.834 -0.337
H22 -1.087 0.054 2.072 1.499 0.296 -1.752
H23 1.883 2.776 1.645 1.088 2.655 -0.139
H24 -0.156 1.149 3.946 -0.515 0.476 -2.831
H25 0.030 1.981 0.794 -1.886 -1.187 -1.623
H26 -0.577 -3.236 -0.155 -3.181 1.551 -0.869
H27 -0.693 -0.013 -0.411 -4.000 -0.307 -1.018

Bond to hydrogen, length, relaxed length, force on H away from its neighbour:
C1–H13 1.192 1.091 -2.452
C1–H14 1.093 1.092 0.319
C1–H15 0.983 1.089 4.695
C3–H16 1.036 1.092 1.864
C3–H17 0.957 1.092 6.399
C3–H18 1.029 1.091 2.347
C4–H19 0.996 1.091 4.892
C4–H20 1.008 1.090 3.695
C4–H21 1.038 1.091 2.256
C5–H22 1.189 1.094 -2.277
N6–H23 0.938 1.006 3.732
C9–H24 1.335 1.091 -4.076
C10–H25 1.185 1.086 -2.125
C11–H26 1.243 1.081 -3.220
C11–H27 1.061 1.082 0.606

**CC(=O)O[C@@H]1C[C@H]1/C=C/C1CC1**

Energy above the relaxed shape: 9.600 eV

atom Fx Fy Fz x y z
C1 1.856 1.114 3.823 4.176 0.823 0.918
C2 -5.515 15.833 -8.033 2.852 0.396 0.975
O3 3.188 -3.809 3.656 1.995 1.408 0.312
O4 -2.920 -12.138 3.327 2.352 -0.637 1.066
C5 2.314 -6.158 -5.920 0.968 -0.989 1.099
C6 8.662 3.160 -4.093 0.498 -2.588 1.070
C7 2.435 -1.405 1.010 0.383 -1.586 -0.204
C8 -3.221 2.406 -0.138 -0.930 -1.243 -0.672
C9 4.255 -1.701 0.537 -1.453 0.083 -0.512
C10 -0.089 -11.635 5.022 -2.656 0.597 -1.115
C11 6.875 0.817 7.006 -3.569 1.669 -0.458
C12 2.098 14.050 -5.943 -2.792 1.720 -1.642
H13 1.002 0.812 -0.881 4.476 0.590 1.980
H14 -0.672 -0.501 0.889 4.364 1.831 0.514
H15 2.226 -2.575 -2.027 4.653 0.180 0.315
H16 -3.795 4.652 3.677 0.379 -0.444 1.598
H17 -2.445 -1.010 1.848 -0.298 -2.867 1.613
H18 -4.017 1.149 0.503 1.644 -3.178 0.990
H19 -0.663 0.259 2.531 1.043 -1.801 -1.160
H20 0.254 2.190 0.698 -1.429 -2.174 -1.162
H21 -2.175 -2.159 -1.062 -0.639 0.899 -0.064
H22 -0.069 -1.213 -0.771 -3.334 -0.153 -1.426
H23 -1.747 0.544 -3.038 -2.956 1.779 0.638
H24 -4.452 -0.962 -0.109 -4.489 1.419 -0.224
H25 -1.591 0.130 -3.302 -3.505 1.844 -2.342
H26 -1.796 -1.850 0.791 -1.930 2.522 -1.831

Bond to hydrogen, length, relaxed length, force on H away from its neighbour:
C1–H13 1.128 1.086 -0.731
C1–H14 1.102 1.083 -0.899
C1–H15 1.002 1.088 3.931
C5–H16 0.945 1.077 6.990
C6–H17 1.003 1.079 3.221
C6–H18 1.291 1.079 -4.121
C7–H19 1.181 1.084 -2.466
C8–H20 1.164 1.086 -2.154
C9–H21 1.237 1.088 -3.241
C10–H22 1.058 1.082 1.131
C11–H23 1.261 1.080 -3.443
C11–H24 0.982 1.078 4.391
C12–H25 1.007 1.078 3.438
C12–H26 1.192 1.080 -2.668

**C=C[C@@H](CC(=O)O)C[C@H](C=C)SC**

Energy above the relaxed shape: 0.663 eV

atom Fx Fy Fz x y z
C1 -4.812 -9.406 3.007 2.567 1.552 -0.103
C2 2.366 1.599 -1.635 1.440 1.335 0.705
C3 0.304 -0.006 -0.226 0.802 0.039 1.104
C4 0.008 0.067 0.007 0.784 -0.074 2.627
C5 -0.012 -0.008 0.030 0.381 -1.435 3.123
O6 -0.002 -0.006 -0.012 0.353 -2.447 2.475
O7 0.016 0.022 -0.041 0.069 -1.406 4.438
C8 -0.017 0.058 -0.037 -0.624 -0.062 0.551
C9 0.011 -0.018 -0.008 -0.725 0.058 -0.969
C10 0.013 -0.014 0.030 -2.148 0.063 -1.419
C11 0.009 0.034 -0.022 -2.678 1.001 -2.204
S12 -0.001 -0.003 0.007 0.163 -1.340 -1.732
C13 -0.005 0.027 -0.016 0.164 -0.770 -3.438
H14 2.495 5.902 -1.514 2.937 2.398 -0.329
H15 -0.219 1.901 0.263 2.997 0.553 -0.473
H16 -0.197 -0.027 0.141 0.968 2.239 1.082
H17 0.010 -0.049 -0.011 1.395 -0.783 0.703
H18 0.007 -0.011 -0.007 0.121 0.670 3.073
H19 0.017 0.000 0.007 1.779 0.122 3.032
H20 -0.002 -0.016 0.003 -0.138 -2.316 4.684
H21 0.009 -0.003 0.004 -1.231 0.740 0.983
H22 0.015 -0.008 0.013 -1.067 -1.010 0.863
H23 0.006 0.013 0.001 -0.229 0.973 -1.299
H24 -0.005 -0.005 -0.004 -2.753 -0.771 -1.081
H25 -0.006 -0.011 0.008 -2.084 1.835 -2.557
H26 -0.014 -0.006 -0.004 -3.713 0.963 -2.509
H27 -0.011 -0.020 0.008 0.737 0.151 -3.535
H28 0.002 -0.003 0.002 0.638 -1.548 -4.032
H29 0.015 -0.004 0.006 -0.852 -0.613 -3.794

Bond to hydrogen, length, relaxed length, force on H away from its neighbour:
C1–H14 0.951 1.081 6.583
C1–H15 1.149 1.082 -1.820
C2–H16 1.087 1.087 0.112
C3–H17 1.090 1.090 0.046
C4–H18 1.092 1.092 -0.015
C4–H19 1.092 1.092 0.018
O7–H20 0.965 0.965 0.016
C8–H21 1.095 1.095 -0.006
C8–H22 1.092 1.092 0.005
C9–H23 1.092 1.092 0.013
C10–H24 1.084 1.084 0.005
C11–H25 1.083 1.083 -0.014
C11–H26 1.080 1.080 0.015
C13–H27 1.089 1.089 -0.023
C13–H28 1.088 1.088 0.002
C13–H29 1.088 1.088 -0.017